Computed vibrations (gas phase, harmonic)

C=CCC(=O)c1cccc(CC)c1, C12H14O:

Harmonic vibrations (cm^-1): 26, 27, 62, 85, 124, 135, 164, 214, 261, 283, 316, 382, 410, 420, 478, 511, 547, 578, 638, 678, 710, 778, 792, 803, 861, 920, 931, 938, 950, 965, 992, 998, 1016, 1017, 1043, 1082, 1094, 1125, 1135, 1185, 1190, 1245, 1265, 1275, 1324, 1331, 1346, 1356, 1366, 1413, 1446, 1471, 1476, 1496, 1504, 1514, 1522, 1633, 1652, 1699, 1743, 3020, 3037, 3045, 3076, 3086, 3118, 3120, 3144, 3170, 3181, 3188, 3193, 3209, 3238
Zero-point energy: 142.6 kcal/mol
Entropy at 298.15 K (vibrations below 60 cm^-1 counted as 60): 476.0 J/(mol K)
Rotational constants (GHz): 1.924, 0.370, 0.322

C=CCC(=O)c1cccc(CO)c1, C11H12O2:

Harmonic vibrations (cm^-1): 27, 42, 48, 81, 129, 146, 191, 221, 279, 317, 358, 399, 409, 434, 465, 489, 570, 605, 642, 689, 712, 781, 821, 894, 915, 928, 941, 949, 962, 998, 1010, 1017, 1022, 1048, 1068, 1116, 1132, 1182, 1197, 1211, 1239, 1292, 1302, 1324, 1334, 1347, 1378, 1421, 1457, 1468, 1484, 1512, 1522, 1634, 1654, 1688, 1738, 3026, 3062, 3090, 3118, 3142, 3159, 3172, 3196, 3214, 3218, 3236, 3831
Zero-point energy: 128.2 kcal/mol
Entropy at 298.15 K (vibrations below 60 cm^-1 counted as 60): 469.8 J/(mol K)
Rotational constants (GHz): 0.981, 0.655, 0.416